Calculated positions (Å), a relaxed molecule. Atoms in the order of the SMILES, hydrogens last

Positions:
C1 -3.94 1.40 2.65
O2 -3.58 0.14 2.11
C3 -2.29 0.01 1.69
C4 -1.32 1.01 1.77
C5 -0.03 0.75 1.31
C6 0.32 -0.48 0.77
C7 1.69 -0.75 0.20
C8 2.82 -0.04 0.95
O9 2.95 1.25 0.33
C10 2.40 1.24 -0.91
O11 2.38 2.21 -1.61
C12 1.88 -0.16 -1.21
C13 0.70 -0.18 -2.13
C14 0.42 -1.42 -2.93
C15 0.92 -0.17 -3.61
C16 -0.67 -1.47 0.70
C17 -1.95 -1.24 1.15
H18 -4.99 1.31 2.91
H19 -3.82 2.19 1.91
H20 -3.36 1.63 3.54
H21 -1.56 1.97 2.18
H22 0.70 1.55 1.37
H23 1.86 -1.83 0.19
H24 2.61 0.11 2.00
H25 3.77 -0.57 0.83
H26 2.71 -0.68 -1.70
H27 -0.17 0.37 -1.77
H28 1.11 -2.24 -2.82
H29 -0.61 -1.70 -3.08
H30 1.94 -0.16 -3.96
H31 0.23 0.38 -4.22
H32 -0.42 -2.43 0.28
H33 -2.71 -2.00 1.10

Bonds of each atom but hydrogen, with their lengths:
C1: O2 1.42, H18 1.09, H19 1.09, H20 1.09
O2: C1 1.42, C3 1.36
C3: O2 1.36, C4 1.40, C17 1.40
C4: C3 1.40, C5 1.39, H21 1.07
C5: C4 1.39, C6 1.39, H22 1.08
C6: C5 1.39, C7 1.51, C16 1.40
C7: C6 1.51, C8 1.53, C12 1.54, H23 1.09
C8: C7 1.53, O9 1.44, H24 1.08, H25 1.09
O9: C8 1.44, C10 1.36
C10: O9 1.36, O11 1.20, C12 1.52
O11: C10 1.20
C12: C7 1.54, C10 1.52, C13 1.50, H26 1.10
C13: C12 1.50, C14 1.50, C15 1.50, H27 1.09
C14: C13 1.50, C15 1.51, H28 1.08, H29 1.08
C15: C13 1.50, C14 1.51, H30 1.08, H31 1.07
C16: C6 1.40, C17 1.38, H32 1.08
C17: C3 1.40, C16 1.38, H33 1.08

Double bond: C10=O11
Aromatic bonds: C3:C4, C3:C17, C4:C5, C5:C6, C6:C16, C16:C17

SMILES: COc1ccc([C@@H]2COC(=O)[C@@H]2C2CC2)cc1